Computed electron affinities of radicals (gas phase, 298.15 K, ±0.5 kcal/mol):

| radical | anion | electron affinity (kcal/mol) |
| --- | --- | --- |
| CCC1C[N]CN(C)C1 | CCC1C[N-]CN(C)C1 | 24.2 |
| CCC1CO[C]1C(C)=O | CCC1CO[C-]1C(C)=O | 27.6 |
| [CH2]C(=O)C1OCC1CC | [CH2-]C(=O)C1OCC1CC | 47.2 |
| CCC1COCCC1[O] | CCC1COCCC1[O-] | 51.1 |
| CCC1Cc2csc(S([NH])(=O)=O)c2C1 | CCC1Cc2csc(S([NH-])(=O)=O)c2C1 | 79.8 |
| CCC1Cc2nnoc2C(Cl)C1COc1cc([O])nnn1 | CCC1Cc2nnoc2C(Cl)C1COc1cc([O-])nnn1 | 89.6 |